## Geometry and vibrations (computed, gas phase, Å, at the energy minimum)

### CC(=O)S(C)(=O)=O, C3H6O3S

Harmonic vibrations (cm^-1): 52, 110, 173, 190, 194, 295, 330, 364, 478, 524, 550, 633, 782, 961, 969, 978, 1040, 1148, 1210, 1352, 1369, 1393, 1452, 1458, 1471, 1473, 1798, 3055, 3070, 3132, 3174, 3176, 3192
Zero-point energy: 2.575 eV
Entropy at 298.15 K (vibrations below 60 cm^-1 counted as 60): 374.5 J/(mol K)
Rotational constants (GHz): 3.218, 2.091, 1.723

13
C3H6O3S
H 2.38 -0.48 -0.19
H 2.38 0.79 -1.45
H 2.08 1.23 0.26
H -2.22 -0.85 1.77
O -0.35 1.54 -1.11
H -2.12 -1.30 0.04
C 1.95 0.47 -0.50
S 0.24 0.26 -0.83
C -0.42 -0.28 0.79
C -1.90 -0.53 0.78
O 0.33 -0.39 1.72
H -2.41 0.38 0.47
O 0.06 -0.83 -1.74

### C=C[C@H]1CCCC[C@H](NC(=O)c2oc(F)cc2C(F)(F)F)C1, C15H17F4NO2

Harmonic vibrations (cm^-1): 12, 22, 36, 43, 65, 75, 81, 116, 130, 145, 155, 182, 216, 226, 257, 282, 287, 302, 318, 344, 357, 408, 414, 421, 442, 452, 460, 471, 530, 538, 560, 631, 648, 673, 678, 700, 705, 747, 768, 780, 806, 816, 851, 865, 877, 909, 932, 942, 963, 988, 1018, 1022, 1023, 1038, 1058, 1079, 1089, 1133, 1140, 1158, 1171, 1188, 1208, 1217, 1221, 1238, 1250, 1272, 1282, 1291, 1294, 1318, 1322, 1346, 1352, 1366, 1374, 1384, 1397, 1401, 1404, 1410, 1461, 1463, 1485, 1490, 1493, 1498, 1512, 1550, 1641, 1692, 1694, 1742, 3013, 3021, 3028, 3031, 3032, 3036, 3062, 3068, 3072, 3078, 3082, 3090, 3129, 3141, 3233, 3299, 3638
Zero-point energy: 8.361 eV
Entropy at 298.15 K (vibrations below 60 cm^-1 counted as 60): 621.7 J/(mol K)
Rotational constants (GHz): 0.431, 0.155, 0.144

39
C15H17F4NO2
C -1.87 2.75 3.48
H -2.47 -1.29 -2.66
C -1.98 -1.48 -1.71
C -0.13 1.49 1.00
H -0.91 0.96 5.64
H 3.54 -1.17 -1.87
H -3.73 -2.23 -0.81
H 2.44 0.94 -2.62
C -2.68 -2.00 -0.70
N 0.75 0.78 0.26
H -0.20 -1.33 -0.61
F -1.33 3.90 3.09
C -0.52 -1.13 -1.64
H 0.27 -3.05 -2.13
C 0.88 0.98 -1.18
H -1.20 0.91 -1.60
H 1.70 -0.92 -3.72
H -0.28 -2.15 -3.52
C -0.55 0.85 4.64
C 1.70 -1.63 -2.89
C -0.31 0.36 -1.92
C -0.90 1.62 3.48
H 0.82 2.06 -1.33
C 2.47 -1.00 -1.73
O 0.60 0.08 2.87
F -2.93 2.51 2.72
O -0.83 2.38 0.56
H 1.28 0.04 0.71
C 2.25 0.52 -1.63
C 0.27 -2.06 -2.58
C -0.18 1.13 2.43
H -2.22 -2.20 0.26
H 2.21 -1.49 -0.79
F -2.33 2.94 4.73
C 0.35 -0.05 4.18
H 2.24 -2.51 -3.25
H 2.99 0.96 -0.96
H -0.20 0.54 -2.99
F 1.01 -1.00 4.77

### CCO[C@H]1[C@H](N(C)[C@H]2CCCNCSC2)CCC[C@H]1C(C)(C)C, C19H38N2OS

Harmonic vibrations (cm^-1): 23, 31, 37, 50, 65, 68, 86, 97, 111, 119, 140, 173, 173, 195, 224, 229, 234, 239, 258, 260, 263, 270, 292, 304, 308, 325, 329, 337, 352, 356, 371, 390, 414, 442, 443, 457, 461, 477, 512, 529, 539, 601, 628, 645, 676, 734, 757, 767, 784, 799, 820, 825, 844, 867, 881, 904, 907, 928, 931, 943, 952, 954, 965, 968, 979, 1003, 1020, 1026, 1033, 1043, 1060, 1072, 1079, 1086, 1096, 1114, 1139, 1140, 1151, 1155, 1163, 1166, 1173, 1184, 1188, 1204, 1209, 1234, 1238, 1257, 1264, 1270, 1273, 1280, 1297, 1300, 1308, 1313, 1330, 1343, 1344, 1347, 1369, 1376, 1382, 1388, 1390, 1395, 1396, 1398, 1399, 1402, 1408, 1409, 1414, 1417, 1425, 1446, 1462, 1468, 1473, 1479, 1484, 1484, 1490, 1490, 1492, 1492, 1497, 1498, 1505, 1507, 1508, 1512, 1513, 1518, 1521, 1527, 1534, 2922, 2946, 2976, 2982, 3007, 3012, 3017, 3020, 3024, 3026, 3031, 3031, 3040, 3042, 3047, 3053, 3064, 3066, 3069, 3075, 3076, 3082, 3083, 3089, 3089, 3092, 3096, 3096, 3100, 3103, 3110, 3114, 3124, 3128, 3131, 3132, 3154, 3564
Zero-point energy: 15.227 eV
Entropy at 298.15 K (vibrations below 60 cm^-1 counted as 60): 705.1 J/(mol K)
Rotational constants (GHz): 0.437, 0.120, 0.112

61
C19H38N2OS
C 0.83 2.06 -0.44
H -1.34 -3.28 0.53
H -4.09 -3.88 -1.62
H 3.97 2.63 -1.82
C 3.22 2.05 -1.30
H -3.21 -5.14 1.61
H -2.44 -0.50 0.02
C -3.07 -4.29 -1.65
H -3.39 -1.60 -1.64
C 3.14 1.32 3.62
S -3.58 -2.80 1.13
H 0.81 -2.40 -0.20
H -4.63 -4.81 0.59
H 3.59 2.27 3.37
C -1.49 2.02 0.55
H 2.30 1.49 4.29
H 2.02 0.33 0.05
C 0.56 -1.59 -0.91
H 0.22 -2.04 -1.83
C 1.22 0.93 0.51
H 1.48 -1.06 -1.14
H -2.26 2.62 1.04
H 3.68 1.64 -0.40
H -1.93 1.62 -0.37
H -2.17 -3.18 -3.22
H 1.66 4.75 0.16
H 0.08 3.36 1.11
H -0.59 3.69 -0.48
C 1.56 3.60 -2.27
H 0.36 -0.72 1.56
C 2.01 2.92 -0.97
H 1.32 2.85 -3.03
H -1.42 -2.00 1.75
H 2.70 3.58 0.98
H -3.08 -5.08 -2.40
H 2.36 4.23 -2.66
H 2.94 1.21 -1.94
N -0.44 -0.67 -0.40
C -1.06 0.88 1.47
H 2.21 -0.34 2.61
H 0.40 1.55 -1.31
C -2.09 -3.21 -2.13
C -1.77 -1.30 -0.27
H 3.88 0.71 4.14
H -0.62 1.30 2.37
C -1.85 -2.37 0.82
N -2.71 -4.89 -0.37
C -2.31 -1.77 -1.64
C 0.01 0.01 0.82
H 0.68 4.22 -2.12
C 2.45 4.01 0.01
H -2.63 -5.90 -0.45
H -1.92 0.28 1.79
H 3.51 0.42 1.69
H 3.32 4.53 -0.38
C -0.29 2.89 0.20
C -3.56 -4.58 0.75
C 2.67 0.62 2.36
O 1.74 1.47 1.72
H -1.08 -3.58 -1.91
H -1.89 -1.08 -2.37

### O=[N+]([O-])[C@]12CCCC[C@H](Br)S[C@H]1C[C@@](O)(OC(F)(F)F)C2, C11H15BrF3NO4S

Harmonic vibrations (cm^-1): 30, 44, 47, 54, 71, 97, 112, 141, 152, 166, 188, 204, 234, 238, 259, 280, 299, 316, 334, 353, 365, 402, 423, 431, 437, 460, 472, 520, 529, 548, 554, 616, 638, 668, 678, 700, 718, 737, 773, 804, 849, 856, 867, 880, 890, 903, 956, 973, 983, 1009, 1039, 1050, 1072, 1106, 1117, 1122, 1156, 1161, 1167, 1177, 1189, 1208, 1219, 1240, 1242, 1273, 1288, 1294, 1304, 1325, 1330, 1333, 1346, 1367, 1374, 1383, 1400, 1406, 1411, 1418, 1468, 1476, 1490, 1494, 1496, 1506, 1605, 3033, 3034, 3048, 3059, 3073, 3076, 3078, 3083, 3099, 3101, 3116, 3122, 3148, 3157, 3796
Zero-point energy: 7.397 eV
Entropy at 298.15 K (vibrations below 60 cm^-1 counted as 60): 609.8 J/(mol K)
Rotational constants (GHz): 0.353, 0.145, 0.120

36
C11H15BrF3NO4S
H -0.00 -1.90 1.97
O 2.38 0.47 0.24
H 0.68 -0.06 3.38
C 1.18 0.82 -2.90
H 2.33 -1.37 -1.63
H -1.09 2.14 1.40
C -0.52 -1.15 1.39
C -0.15 1.55 -2.78
C 0.32 -1.73 -0.90
N 1.74 -0.49 0.65
O 0.29 0.63 2.83
Br 0.23 3.44 -2.40
H 1.76 0.98 -1.99
H -0.69 -1.79 -1.32
H 0.51 -2.66 -0.37
H 0.48 1.48 -0.21
C 0.28 -0.65 0.20
F -1.36 0.64 5.08
C -0.32 0.75 -0.11
O -1.88 -0.22 3.09
H 1.73 1.31 -3.70
H 1.73 -0.93 -4.00
F -2.28 1.92 3.62
H -0.68 1.56 -3.73
C 1.34 -1.62 -2.03
C -2.21 0.66 4.05
H -2.27 0.95 0.85
H -1.47 -1.56 1.03
C -1.22 1.11 1.09
O 2.20 -1.39 1.33
H 1.44 -2.62 -2.44
C -0.82 0.12 2.18
S -1.32 0.87 -1.61
F -3.40 0.32 4.52
H 0.03 -0.89 -3.58
C 1.03 -0.68 -3.20

### O=[N+]([O-])[C@]12CCCC[C@@H](Br)S[C@H]1C[C@](O)(OC(F)(F)F)C2, C11H15BrF3NO4S

Harmonic vibrations (cm^-1): 29, 38, 63, 76, 81, 102, 109, 137, 140, 171, 191, 208, 232, 241, 253, 280, 304, 315, 347, 354, 379, 391, 404, 439, 447, 480, 503, 511, 536, 547, 589, 602, 632, 646, 673, 704, 721, 739, 761, 800, 810, 854, 866, 872, 894, 903, 954, 965, 979, 994, 1037, 1054, 1076, 1085, 1118, 1128, 1149, 1154, 1163, 1178, 1192, 1206, 1218, 1232, 1248, 1262, 1281, 1289, 1303, 1312, 1321, 1331, 1345, 1370, 1374, 1381, 1402, 1409, 1412, 1440, 1467, 1477, 1491, 1497, 1498, 1502, 1606, 3034, 3045, 3049, 3050, 3065, 3073, 3076, 3089, 3094, 3100, 3110, 3119, 3145, 3149, 3836
Zero-point energy: 7.396 eV
Entropy at 298.15 K (vibrations below 60 cm^-1 counted as 60): 605.4 J/(mol K)
Rotational constants (GHz): 0.512, 0.122, 0.113

36
C11H15BrF3NO4S
N -0.64 0.39 -1.47
C -0.86 -3.08 -2.27
C 2.56 1.71 0.90
H 1.71 -2.54 0.49
H 3.35 1.33 0.27
H -1.64 -3.99 0.26
C -1.20 1.06 0.82
H 1.35 2.15 -0.77
C 0.82 -1.98 0.74
C -0.91 2.52 0.48
F -1.93 -3.75 -1.80
O 0.03 -2.78 -1.31
F -1.34 -1.99 -2.88
C 0.91 -0.50 0.35
H 0.57 2.96 1.99
H 1.52 -0.39 -0.54
S 1.74 0.33 1.73
C -0.55 -0.07 -0.00
H 0.33 4.21 0.80
H -2.21 -1.38 -0.59
H -1.70 3.09 0.96
Br 3.48 2.64 2.35
H -2.28 0.91 0.71
O 0.37 0.54 -2.13
C 0.42 3.13 0.93
C 1.65 2.65 0.14
H -1.04 2.68 -0.59
H -0.95 0.86 1.87
H -1.81 -1.38 1.13
C -0.41 -2.52 0.04
O -0.82 -3.68 0.67
H 0.64 -2.09 1.82
C -1.39 -1.35 0.12
O -1.77 0.62 -1.87
F -0.28 -3.83 -3.18
H 2.26 3.50 -0.17

### O=[N+]([O-])[C@]12CCCC[C@@H](Br)S[C@@H]1C[C@](O)(OC(F)(F)F)C2, C11H15BrF3NO4S

Harmonic vibrations (cm^-1): 31, 39, 57, 65, 71, 80, 99, 129, 162, 177, 183, 201, 215, 241, 257, 284, 300, 323, 333, 358, 387, 408, 411, 428, 443, 467, 471, 499, 526, 538, 561, 617, 638, 663, 680, 684, 735, 758, 774, 795, 834, 849, 874, 881, 897, 924, 950, 968, 995, 1004, 1056, 1063, 1083, 1097, 1105, 1116, 1133, 1141, 1169, 1193, 1212, 1214, 1228, 1236, 1242, 1272, 1278, 1297, 1314, 1317, 1328, 1333, 1359, 1364, 1373, 1394, 1397, 1398, 1404, 1412, 1472, 1475, 1480, 1490, 1500, 1510, 1605, 3028, 3041, 3043, 3055, 3078, 3081, 3083, 3096, 3100, 3104, 3108, 3111, 3145, 3159, 3802
Zero-point energy: 7.399 eV
Entropy at 298.15 K (vibrations below 60 cm^-1 counted as 60): 611.6 J/(mol K)
Rotational constants (GHz): 0.351, 0.152, 0.125

36
C11H15BrF3NO4S
H -1.81 1.86 0.69
C 0.37 -1.91 0.26
H -1.82 -0.48 0.76
O 2.58 -2.07 1.38
H -1.82 2.99 -2.13
F 1.33 -3.74 2.17
H 0.11 1.01 0.51
H -2.24 -1.50 -0.61
H 1.42 -0.27 2.79
C 1.44 -1.24 1.12
S 0.87 1.66 -1.62
C 0.62 0.47 -0.29
H -1.88 4.05 -0.73
C -0.25 -0.78 -0.60
C 1.93 -0.07 0.28
H 2.58 -0.43 -0.51
C 2.47 -3.07 2.28
H -3.27 2.35 -0.09
O -0.99 -1.52 -2.72
H -2.02 0.70 -2.03
O 1.12 -1.17 -2.45
H 2.46 0.67 0.88
N -0.03 -1.18 -2.05
C -0.03 3.10 -1.02
F 3.47 -3.91 2.07
O 0.82 -0.83 2.30
F 2.56 -2.63 3.54
C -1.73 -0.58 -0.32
H 0.85 -2.65 -0.38
Br 0.56 3.64 0.78
H -3.45 0.37 -1.11
H -0.38 -2.40 0.87
C -2.27 1.97 -0.29
C -1.55 3.07 -1.07
H 0.34 3.90 -1.65
C -2.39 0.62 -1.01